**Tautomers, computed (isolated molecules, 298.15 K, from a machine-learned potential, ±3 kJ/mol)**

tautomer A	tautomer B	ΔH (A to B) (kJ/mol)	ΔG (A to B) (kJ/mol)
C#CC=C(O)C(C=O)=CC=C	C#CCC(=O)C(C=O)=CC=C	-11	-12
C=CC=C(C#N)C(O)=Cc1ccccc1	C=CC=C(C#N)C(=O)Cc1ccccc1	-22	-22
C=CCC(C(=O)C(F)(F)F)=C1C=CC(=N)C=C1	C=CC=C(C(=O)C(F)(F)F)c1ccc(N)cc1	-104	-104
C=CC=C(C(O)=C(F)F)c1ccc(Cl)cc1	C=CC=C(C(=O)C(F)F)c1ccc(Cl)cc1	-63	-63